Tautomeric equilibria (computed, gas phase, 298.15 K, machine-learned potential, ±0.02 eV):

tautomer A: tautomer B; ΔH (A to B) (eV); ΔG (A to B) (eV)
- Nc1ccc2nc(O)[nH]c2c1: Nc1ccc2[nH]c(=O)[nH]c2c1; -0.494; -0.504
- Nc1ccc2nc(O)[nH]c2c1: Nc1ccc2[nH]c(O)nc2c1; -0.001; -0.001
- Nc1ccc2nc(S)[nH]c2c1: Nc1ccc2[nH]c(S)nc2c1; 0.010; 0.010
- Nc1ccc2nc(S)[nH]c2c1: Nc1ccc2[nH]c(=S)[nH]c2c1; -0.372; -0.339
- Nc1ccc2nc[nH]c2c1: Nc1ccc2[nH]cnc2c1; 0.019; 0.018
- Nc1nc2ccc(-c3ccccc3)cc2[nH]1: Nc1nc2cc(-c3ccccc3)ccc2[nH]1; 0.004; 0.004
- Nc1nc2ccc(-c3ccccc3)cc2[nH]1: N=c1[nH]c2ccc(-c3ccccc3)cc2[nH]1; 0.277; 0.258
- Nc1nc2ccc(Br)cc2[nH]1: Nc1nc2cc(Br)ccc2[nH]1; -0.001; 0.000
- Nc1nc2ccc(Br)cc2[nH]1: N=c1[nH]c2ccc(Br)cc2[nH]1; 0.297; 0.277
- Nc1nc2ccc(C=O)cc2[nH]1: Nc1nc2cc(C=O)ccc2[nH]1; 0.026; 0.025
- Nc1nc2ccc(C=O)cc2[nH]1: N=C1N=c2ccc(=CO)cc2N1; 1.244; 1.241
- Nc1nc2ccc(C=O)cc2[nH]1: N=C1N=C2C=CC(C=O)C=C2N1; 1.525; 1.493
- Nc1nc2ccc(C=O)cc2[nH]1: NC1=NC2=CC(C=O)C=CC2=N1; 1.332; 1.285